Computed reaction enthalpies from bond strengths (isolated molecules, 298.15 K, bond dissociation enthalpies in kJ/mol, machine-learned potential, ±2 kJ/mol)

NC(CO)C(=O)OCC(F)(F)F + hydrogen sulfide, S -> OCS + NCC(=O)OCC(F)(F)F; broken C-C in NC(CO)C(=O)OCC(F)(F)F 287.7, S-H in hydrogen sulfide, S 380.5; formed C-S in OCS 304.6, C-H in NCC(=O)OCC(F)(F)F 334.4; ΔH 668.2 - 639.0 = 29.2 kJ/mol

CCOc1cccc(Br)c1 + chlorine, ClCl -> CCOc1ccc(Cl)c(Br)c1 + hydrogen chloride, Cl; broken C-H in CCOc1cccc(Br)c1 481.3, Cl-Cl in chlorine, ClCl 242.0; formed C-Cl in CCOc1ccc(Cl)c(Br)c1 404.8, H-Cl in hydrogen chloride, Cl 431.1; ΔH 723.3 - 835.9 = -112.6 kJ/mol

CC(=O)CCO[SiH2]CCO + water, O -> hydrogen peroxide, OO + CC[SiH2]OCCC(C)=O; broken O-C in CC(=O)CCO[SiH2]CCO 398.5, O-H in water, O 496.4; formed O-O in hydrogen peroxide, OO 209.5, C-H in CC[SiH2]OCCC(C)=O 413.6; ΔH 894.9 - 623.1 = 271.8 kJ/mol

CSC(N)C(=O)OCN(C)C + hydrogen, [H][H] -> methanethiol, CS + CN(C)COC(=O)CN; broken S-C in CSC(N)C(=O)OCN(C)C 231.5, H-H in hydrogen, [H][H] 435.4; formed S-H in methanethiol, CS 360.3, C-H in CN(C)COC(=O)CN 339.0; ΔH 666.9 - 699.3 = -32.4 kJ/mol